**Conformers, calculated (isolated molecules, atoms numbered as in the SMILES, hydrogens last, from a machine-learned potential, ±0.004 eV)**

CCc1cc(-c2ccc(C(F)(F)F)cc2)n[nH]1:

conformer: shape, relative energy (eV)
- 1: C1-C2-C3-C4 -23°; C4-C5-C6-C7 -3°; C8-C9-C10-F11 42°, 0.000
- 2: C1-C2-C3-C4 -90°; C4-C5-C6-C7 2°; C8-C9-C10-F11 -153°, 0.003

CCc1cc(C2CC2)[nH]n1:

- 1: C1-C2-C3-C4 -64°; C4-C5-C6-C7 -32°, 0.000
- 2: C1-C2-C3-C4 -72°; C4-C5-C6-C7 132°, 0.009

CCc1cc(CCl)[nH]n1:

- 1: C1-C2-C3-C4 -65°; C4-C5-C6-Cl7 126°, 0.000
- 2: C1-C2-C3-C4 -73°; C4-C5-C6-Cl7 -122°, 0.000